# Electron affinities of radicals, calculated (isolated molecules, 298.15 K, machine-learned potential, ±0.03 eV)

{"radical": "CC(CCl)n1cc([NH])c(C=CF)n1", "anion": "CC(CCl)n1cc([NH-])c(C=CF)n1", "electron_affinity_ev": 1.662}
{"radical": "CC([CH]S(N)(=O)=O)(CF)n1nnnc1[N+](=O)[O-]", "anion": "CC([CH-]S(N)(=O)=O)(CF)n1nnnc1[N+](=O)[O-]", "electron_affinity_ev": 3.313}
{"radical": "CC(CF)(CS([NH])(=O)=O)n1nnnc1[N+](=O)[O-]", "anion": "CC(CF)(CS([NH-])(=O)=O)n1nnnc1[N+](=O)[O-]", "electron_affinity_ev": 4.150}